Conformers, calculated (gas phase, atoms numbered as in the SMILES, hydrogens last, machine-learned potential, ±0.4 kJ/mol):

C1CCC[C@@H]2[C@H](CC1)COCC[C@@H]1CCC[C@@H]12

conformer	shape	ΔE (kJ/mol)
1	differs in other angles	0.0
2	differs in other angles	7.8
3	differs in other angles	15.0
4	differs in other angles	17.3
5	differs in other angles	31.1

C1CCC[C@@H]2[C@H](CC1)COCC[C@@H]1CCC[C@H]12

conformer	shape	ΔE (kJ/mol)
1	differs in other angles	0.0
2	differs in other angles	6.1
3	differs in other angles	10.1
4	differs in other angles	10.3
5	differs in other angles	10.9

NC(=O)[C@@H]1CC[C@@H]2NCCC[C@H]2N1

conformer	shape	ΔE (kJ/mol)
1	H14-N1-C2-O3 173°; N1-C2-C4-C5 -39°; C2 on C4 axial; N8 on C7 equatorial; C11 on C12 equatorial; C6 on C7 equatorial; N13 on C12 equatorial	0.0
2	H14-N1-C2-O3 2°; N1-C2-C4-C5 111°	7.6
3	H14-N1-C2-O3 -163°; N1-C2-C4-C5 -176°; C2 on C4 axial; N8 on C7 equatorial; C11 on C12 equatorial; C6 on C7 equatorial; N13 on C12 equatorial	7.7
4	H14-N1-C2-O3 -179°; N1-C2-C4-C5 108°	10.9
5	H14-N1-C2-O3 169°; N1-C2-C4-C5 -81°; hydrogen bond N13-H···O3 2.14 Å	19.3

NC(=O)[C@@H]1CC[C@H]2NCCC[C@@H]2N1

conformer	shape	ΔE (kJ/mol)
1	H14-N1-C2-O3 172°; N1-C2-C4-C5 100°; C2 on C4 equatorial; N8 on C7 equatorial; C11 on C12 equatorial; C6 on C7 equatorial; N13 on C12 equatorial	0.0
2	H14-N1-C2-O3 -6°; N1-C2-C4-C5 148°; C2 on C4 equatorial; N8 on C7 equatorial; C11 on C12 equatorial; C6 on C7 equatorial; N13 on C12 equatorial	1.4
3	H14-N1-C2-O3 7°; N1-C2-C4-C5 99°; C2 on C4 equatorial; N8 on C7 equatorial; C11 on C12 equatorial; C6 on C7 equatorial; N13 on C12 equatorial	2.8
4	H14-N1-C2-O3 -7°; N1-C2-C4-C5 -19°; C2 on C4 equatorial; N8 on C7 equatorial; C11 on C12 equatorial; C6 on C7 equatorial; N13 on C12 equatorial	12.4

NC(=O)[C@@H]1CC[C@H]2NCCC[C@H]2N1

conformer	shape	ΔE (kJ/mol)
1	H14-N1-C2-O3 -7°; N1-C2-C4-C5 130°	0.0
2	H14-N1-C2-O3 -176°; N1-C2-C4-C5 112°	2.5
3	H14-N1-C2-O3 -178°; N1-C2-C4-C5 141°	12.8
4	H14-N1-C2-O3 175°; N1-C2-C4-C5 -40°	22.0

COC(=O)[C@@H](CCOc1nnno1)O[C@H]1CCNCS1

conformer	shape	ΔE (kJ/mol)
1	C1-O2-C3-O4 -2°; O2-C3-C5-C6 90°; C3-C5-C6-C7 -178°; C5-C6-C7-O8 176°; C6-C7-O8-C9 177°; O14 on C15 axial	0.0
2	C1-O2-C3-O4 2°; O2-C3-C5-C6 98°; C3-C5-C6-C7 -54°; C5-C6-C7-O8 -60°; C6-C7-O8-C9 146°; O14 on C15 equatorial	9.9
3	C1-O2-C3-O4 -1°; O2-C3-C5-C6 -155°; C3-C5-C6-C7 50°; C5-C6-C7-O8 43°; C6-C7-O8-C9 70°; O14 on C15 equatorial	12.9
4	C1-O2-C3-O4 6°; O2-C3-C5-C6 -84°; C3-C5-C6-C7 -63°; C5-C6-C7-O8 -65°; C6-C7-O8-C9 175°; O14 on C15 equatorial	13.6
5	C1-O2-C3-O4 0°; O2-C3-C5-C6 71°; C3-C5-C6-C7 -66°; C5-C6-C7-O8 -171°; C6-C7-O8-C9 80°; O14 on C15 equatorial	14.8